A relaxed molecule: computed positions (bohr); atoms in the order of the SMILES, hydrogens last

atom,x (bohr),y (bohr),z (bohr)
C1,-4.849,1.937,4.634
C2,-2.657,2.500,2.896
O3,-1.575,4.537,2.925
N4,-1.976,0.593,1.330
C5,0.089,0.827,-0.433
C6,1.486,-1.679,-0.611
N7,-0.354,-3.667,-1.191
C8,3.614,-1.640,-2.510
C9,4.601,0.639,-3.721
O10,2.895,-0.999,-5.037
H11,-5.632,0.055,4.365
H12,-6.314,3.342,4.310
H13,-4.207,2.136,6.576
H14,-2.915,-1.059,1.329
H15,1.314,2.326,0.258
H16,-0.596,1.372,-2.306
H17,2.282,-2.100,1.247
H18,-0.815,-3.558,-3.048
H19,0.412,-5.397,-0.915
H20,4.858,-3.272,-2.421
H21,6.515,0.640,-4.438
H22,3.828,2.468,-3.236

Bonds of each atom but hydrogen, with their lengths:
C1: C2 2.854, H11 2.056, H12 2.056, H13 2.055
C2: C1 2.854, O3 2.307, N4 2.560
O3: C2 2.307
N4: C2 2.560, C5 2.725, H14 1.900
C5: N4 2.725, C6 2.875, H15 2.056, H16 2.067
C6: C5 2.875, N7 2.770, C8 2.852, H17 2.065
N7: C6 2.770, H18 1.916, H19 1.912
C8: C6 2.852, C9 2.763, O10 2.704, H20 2.054
C9: C8 2.763, O10 2.707, H21 2.044, H22 2.044
O10: C8 2.704, C9 2.707

Double bond: C2=O3

SMILES: CC(=O)NC[C@@H](N)[C@@H]1CO1